Computed conformers (isolated molecules, atoms numbered as in the SMILES, hydrogens last, ±0.4 kJ/mol):

**CC(=O)N[C@@H]1CN[C@@](Cl)(NO)[C@@H]1CS[C@@H]1CCC[C@@H](C=O)O1**

conformer	shape	relative energy (kJ/mol)
1	C1-C2-N4-C5 -175°; C2-N4-C5-C6 -121°; N7-C8-N10-O11 -50°; C8-N10-O11-H32 120°; C8-C12-C13-S14 180°; S14 on C15 axial; C20 on C19 equatorial	0.00
2	C1-C2-N4-C5 -177°; C2-N4-C5-C6 -142°; N7-C8-N10-O11 65°; C8-N10-O11-H32 107°; C8-C12-C13-S14 79°; S14 on C15 axial; C20 on C19 equatorial	13.08
3	C1-C2-N4-C5 21°; C2-N4-C5-C6 -163°; N7-C8-N10-O11 -60°; C8-N10-O11-H32 53°; C8-C12-C13-S14 -61°; S14 on C15 axial; C20 on C19 equatorial; hydrogen bond O11-H···N7 2.19 Å	35.71

**CC(=O)N[C@@H]1CN[C@@](Cl)(NO)[C@H]1CS[C@@H]1CCC[C@H](C=O)O1**

conformer	shape	relative energy (kJ/mol)
1	C1-C2-N4-C5 176°; C2-N4-C5-C6 -95°; N7-C8-N10-O11 -177°; C8-N10-O11-H32 -127°; C8-C12-C13-S14 -169°; S14 on C15 axial; C20 on C19 axial	0.00
2	C1-C2-N4-C5 179°; C2-N4-C5-C6 -135°; N7-C8-N10-O11 -47°; C8-N10-O11-H32 -111°; C8-C12-C13-S14 164°; S14 on C15 equatorial; C20 on C19 equatorial	1.14
3	C1-C2-N4-C5 -168°; C2-N4-C5-C6 -74°; N7-C8-N10-O11 -169°; C8-N10-O11-H32 -133°; C8-C12-C13-S14 -168°; S14 on C15 equatorial; C20 on C19 equatorial	4.39
4	C1-C2-N4-C5 175°; C2-N4-C5-C6 -78°; N7-C8-N10-O11 -51°; C8-N10-O11-H32 121°; C8-C12-C13-S14 -176°; S14 on C15 equatorial; C20 on C19 equatorial	10.28

**CC(=O)N[C@@H]1CN[C@@](Cl)(NO)[C@H]1CS[C@H]1CCC[C@H](C=O)O1**

conformer	shape	relative energy (kJ/mol)
1	C1-C2-N4-C5 -172°; C2-N4-C5-C6 -146°; N7-C8-N10-O11 -169°; C8-N10-O11-H32 46°; C8-C12-C13-S14 -96°; S14 on C15 axial; C20 on C19 equatorial	0.00
2	C1-C2-N4-C5 -177°; C2-N4-C5-C6 -173°; N7-C8-N10-O11 -175°; C8-N10-O11-H32 -130°; C8-C12-C13-S14 48°; S14 on C15 equatorial; C20 on C19 axial	23.00
3	C1-C2-N4-C5 -178°; C2-N4-C5-C6 -140°; N7-C8-N10-O11 71°; C8-N10-O11-H32 -125°; C8-C12-C13-S14 -78°; hydrogen bond N10-H···O22 2.01 Å	28.61
4	C1-C2-N4-C5 -175°; C2-N4-C5-C6 -76°; N7-C8-N10-O11 -60°; C8-N10-O11-H32 56°; C8-C12-C13-S14 -62°; hydrogen bond O11-H···N7 2.20 Å	31.97
5	C1-C2-N4-C5 -176°; C2-N4-C5-C6 -76°; N7-C8-N10-O11 -46°; C8-N10-O11-H32 -111°; C8-C12-C13-S14 -175°	40.83

**CC(=O)N[C@@H]1CN[C@](Cl)(NO)[C@@H]1CS[C@@H]1CCC[C@H](C=O)O1**

conformer	shape	relative energy (kJ/mol)
1	C1-C2-N4-C5 176°; C2-N4-C5-C6 47°; N7-C8-N10-O11 46°; C8-N10-O11-H32 108°; C8-C12-C13-S14 84°; S14 on C15 equatorial; C20 on C19 equatorial	0.00
2	C1-C2-N4-C5 18°; C2-N4-C5-C6 -158°; N7-C8-N10-O11 176°; C8-N10-O11-H32 -54°; C8-C12-C13-S14 -60°; S14 on C15 equatorial; C20 on C19 equatorial	0.22
3	C1-C2-N4-C5 15°; C2-N4-C5-C6 -163°; N7-C8-N10-O11 -166°; C8-N10-O11-H32 -109°; C8-C12-C13-S14 160°	12.10
4	C1-C2-N4-C5 -172°; C2-N4-C5-C6 -113°; N7-C8-N10-O11 55°; C8-N10-O11-H32 -128°; C8-C12-C13-S14 180°	13.74

**CC(=O)N[C@@H]1CN[C@@H](P(C)C)C[C@H]1S(=O)(=O)C(F)(F)c1nnno1**

conformer	shape	relative energy (kJ/mol)
1	C1-C2-N4-C5 -179°; C2-N4-C5-C6 63°; N7-C8-P9-C10 -73°; C12-C13-S14-O15 87°; C13-S14-C17-F18 13°; N4 on C5 equatorial; P9 on C8 equatorial; S14 on C13 equatorial	0.00
2	C1-C2-N4-C5 -170°; C2-N4-C5-C6 -79°; N7-C8-P9-C10 -173°; C12-C13-S14-O15 56°; C13-S14-C17-F18 -147°; N4 on C5 equatorial; P9 on C8 equatorial; S14 on C13 equatorial; hydrogen bond N4-H···O16 2.15 Å	2.31
3	C1-C2-N4-C5 -173°; C2-N4-C5-C6 -78°; N7-C8-P9-C10 -175°; C12-C13-S14-O15 62°; C13-S14-C17-F18 -177°; N4 on C5 equatorial; P9 on C8 equatorial; S14 on C13 equatorial; hydrogen bond N4-H···O16 2.18 Å	2.83
4	C1-C2-N4-C5 167°; C2-N4-C5-C6 71°; N7-C8-P9-C10 45°; C12-C13-S14-O15 62°; C13-S14-C17-F18 80°; N4 on C5 equatorial; P9 on C8 equatorial; S14 on C13 equatorial	4.79
5	C1-C2-N4-C5 -171°; C2-N4-C5-C6 -79°; N7-C8-P9-C10 46°; C12-C13-S14-O15 62°; C13-S14-C17-F18 -178°; N4 on C5 equatorial; P9 on C8 equatorial; S14 on C13 equatorial; hydrogen bond N4-H···O16 2.17 Å	6.02

**CC(=O)N[C@@H]1CN[C@H](P(C)C)C[C@H]1S(=O)(=O)C(F)(F)c1nnno1**

conformer	shape	relative energy (kJ/mol)
1	C1-C2-N4-C5 -169°; C2-N4-C5-C6 -84°; N7-C8-P9-C10 169°; C12-C13-S14-O15 -167°; C13-S14-C17-F18 -47°; N4 on C5 equatorial; P9 on C8 axial; S14 on C13 equatorial; hydrogen bond N4-H···O15 2.18 Å	0.00
2	C1-C2-N4-C5 171°; C2-N4-C5-C6 71°; N7-C8-P9-C10 169°; C12-C13-S14-O15 49°; C13-S14-C17-F18 -143°; N4 on C5 equatorial; P9 on C8 axial; S14 on C13 equatorial	4.00
3	C1-C2-N4-C5 173°; C2-N4-C5-C6 60°; N7-C8-P9-C10 42°; C12-C13-S14-O15 156°; C13-S14-C17-F18 60°; hydrogen bond N7-H···O3 2.09 Å	5.11
4	C1-C2-N4-C5 9°; C2-N4-C5-C6 -155°; N7-C8-P9-C10 176°; C12-C13-S14-O15 -174°; C13-S14-C17-F18 83°; N4 on C5 axial; P9 on C8 equatorial; S14 on C13 axial	7.97
5	C1-C2-N4-C5 -170°; C2-N4-C5-C6 -101°; N7-C8-P9-C10 167°; C12-C13-S14-O15 -24°; C13-S14-C17-F18 -49°; N4 on C5 equatorial; P9 on C8 axial; S14 on C13 equatorial	8.18